# Bond lengths and angles of C=C/C=[N+](/C)[O-], calculated (isolated molecules, atoms numbered as in the SMILES, hydrogens last)

bond: length (Å)
- C1=C2: 1.342
- C2-C3: 1.436
- C3=N4: 1.316
- N4-C5: 1.465
- N4-O6: 1.270
- C1-H7: 1.082
- C1-H8: 1.079
- C2-H9: 1.081
- C3-H10: 1.078
- C5-H11: 1.085
- C5-H12: 1.085
- C5-H13: 1.085

angle: value (degrees)
- C1-C2-C3: 122.3
- C2-C3-N4: 121.4
- C3-N4-C5: 120.1
- C3-N4-O6: 124.9
- C5-N4-O6: 115.0